**Geometry (computed, isolated molecules, Å, at the energy minimum)**

O=[N+]([O-])[C@@H]1[C@@H](/C=N\O)[C@H](S)SC[C@@H]1/N=C/c1nnno1, C8H10N6O4S2

Rotational constants (GHz): 0.467, 0.178, 0.156

30
O=[N+]([O-])[C@@H]1[C@@H](/C=N\O)[C@H](S)SC[C@@H]1/N=C/c1nnno1 C8H10N6O4S2
O 0.100 1.581 -1.810
N -0.778 1.495 -0.971
O -1.955 1.773 -1.149
C -0.432 0.938 0.390
C 1.082 0.900 0.594
C 1.708 2.257 0.363
N 1.466 3.353 0.966
O 0.481 3.205 1.966
C 1.428 0.367 1.996
S 3.213 0.334 2.289
S 0.816 -1.308 2.273
C -0.915 -1.041 1.848
C -1.132 -0.424 0.471
N -0.607 -1.284 -0.570
C -1.410 -1.591 -1.502
C -0.952 -2.435 -2.611
N 0.221 -2.946 -2.823
N 0.062 -3.638 -4.002
N -1.099 -3.550 -4.455
O -1.837 -2.742 -3.550
H -0.907 1.618 1.093
H 1.503 0.208 -0.135
H 2.461 2.351 -0.406
H 0.413 4.099 2.311
H 1.036 1.039 2.759
H 3.469 -0.629 1.393
H -1.388 -2.022 1.886
H -1.391 -0.407 2.597
H -2.205 -0.238 0.340
H -2.451 -1.263 -1.551

O=[N+]([O-])[C@@H]1[C@H](/C=N/O)[C@@H](S)SC[C@@H]1/N=C\c1nnno1, C8H10N6O4S2

Rotational constants (GHz): 0.390, 0.199, 0.181

30
O=[N+]([O-])[C@@H]1[C@H](/C=N/O)[C@@H](S)SC[C@@H]1/N=C\c1nnno1 C8H10N6O4S2
O 1.194 2.321 -0.800
N 0.276 1.584 -1.106
O -0.551 1.812 -1.979
C 0.121 0.321 -0.299
C -0.292 -0.889 -1.144
C 0.709 -1.162 -2.231
N 1.769 -0.462 -2.294
O 2.585 -0.878 -3.344
C -1.728 -0.859 -1.699
S -2.192 -2.395 -2.539
S -2.965 -0.600 -0.406
C -2.268 0.853 0.399
C -0.844 0.595 0.863
N -0.401 1.770 1.602
C 0.461 1.689 2.530
C 1.162 0.485 3.013
N 1.220 -0.716 2.518
N 2.032 -1.400 3.397
N 2.427 -0.674 4.332
O 1.874 0.613 4.126
H 1.116 0.143 0.096
H -0.256 -1.732 -0.443
H 0.517 -1.964 -2.937
H 3.316 -0.258 -3.300
H -1.822 -0.085 -2.456
H -2.164 -3.161 -1.439
H -2.901 1.044 1.265
H -2.312 1.722 -0.255
H -0.821 -0.310 1.475
H 0.739 2.597 3.053

O=[N+]([O-])[C@@H]1[C@H](/C=N\O)[C@@H](S)SC[C@H]1/N=C/c1nnno1, C8H10N6O4S2

Rotational constants (GHz): 0.539, 0.152, 0.138

30
O=[N+]([O-])[C@@H]1[C@H](/C=N\O)[C@@H](S)SC[C@H]1/N=C/c1nnno1 C8H10N6O4S2
O -0.170 -2.276 0.270
N 0.852 -1.605 0.310
O 1.983 -2.046 0.413
C 0.716 -0.106 0.286
C 0.812 0.366 1.741
C -0.235 -0.245 2.631
N -0.146 -0.324 3.902
O 1.048 0.249 4.363
C 0.758 1.901 1.840
S 2.190 2.723 1.072
S -0.756 2.571 1.127
C -0.627 1.833 -0.512
C -0.546 0.308 -0.457
N -0.429 -0.164 -1.827
C -1.336 -0.950 -2.237
C -1.307 -1.455 -3.609
N -2.216 -2.218 -4.135
N -1.767 -2.422 -5.420
N -0.687 -1.834 -5.637
O -0.324 -1.158 -4.441
H 1.589 0.244 -0.261
H 1.788 0.049 2.116
H -1.141 -0.675 2.227
H 1.005 0.080 5.307
H 0.720 2.172 2.891
H 3.127 2.017 1.722
H 0.233 2.232 -1.049
H -1.529 2.129 -1.044
H -1.433 -0.091 0.043
H -2.173 -1.304 -1.635

O=[N+]([O-])[C@@H]1[C@@H](O)C[C@H]2CCC[C@@]21F, C8H12FNO3

Rotational constants (GHz): 1.056, 0.813, 0.615

25
O=[N+]([O-])[C@@H]1[C@@H](O)C[C@H]2CCC[C@@]21F C8H12FNO3
O -1.607 -1.002 -2.067
N -1.013 -1.772 -1.324
O -0.552 -2.852 -1.656
C -0.780 -1.348 0.089
C -1.919 -0.446 0.654
O -2.389 -0.930 1.891
C -1.347 0.997 0.730
C -0.092 0.940 -0.127
C 1.152 1.801 0.037
C 2.269 0.913 -0.585
C 1.717 -0.543 -0.644
C 0.444 -0.445 0.155
F 0.787 -0.492 1.525
H -0.657 -2.264 0.656
H -2.767 -0.491 -0.024
H -1.695 -0.799 2.543
H -1.092 1.219 1.767
H -2.075 1.731 0.397
H -0.385 0.938 -1.181
H 1.348 1.977 1.094
H 1.073 2.766 -0.458
H 3.178 0.963 0.009
H 2.520 1.257 -1.587
H 2.397 -1.280 -0.225
H 1.489 -0.837 -1.668

O=[N+]([O-])[C@@H]1[C@H](O)C[C@@H]2CCC[C@@]21F, C8H12FNO3

Rotational constants (GHz): 1.170, 0.802, 0.648

25
O=[N+]([O-])[C@@H]1[C@H](O)C[C@@H]2CCC[C@@]21F C8H12FNO3
O 2.886 0.216 -1.368
N 2.276 -0.726 -0.901
O 2.331 -1.877 -1.325
C 1.418 -0.456 0.294
C 0.477 -1.605 0.665
O -0.278 -2.054 -0.442
C -0.475 -0.908 1.630
C -0.697 0.493 1.042
C -1.909 0.663 0.114
C -1.412 1.637 -0.955
C -0.000 1.123 -1.236
C 0.537 0.786 0.151
F 1.231 1.887 0.647
H 2.125 -0.275 1.104
H 1.018 -2.432 1.125
H 0.344 -2.465 -1.051
H -1.396 -1.479 1.732
H -0.003 -0.844 2.611
H -0.720 1.253 1.822
H -2.786 1.018 0.652
H -2.153 -0.294 -0.347
H -1.366 2.650 -0.552
H -2.040 1.656 -1.843
H 0.658 1.824 -1.741
H -0.064 0.210 -1.829

O=[N+]([O-])[C@@H]1[C@@H]2[C@H](OCCCOCO)CN[C@@]21Cl, C9H15ClN2O5

Rotational constants (GHz): 0.648, 0.287, 0.265

32
O=[N+]([O-])[C@@H]1[C@@H]2[C@H](OCCCOCO)CN[C@@]21Cl C9H15ClN2O5
O 1.746 -1.358 -0.947
N 2.055 -0.196 -1.194
O 2.427 0.199 -2.283
C 2.023 0.744 -0.056
C 0.777 1.472 0.403
C -0.413 1.645 -0.523
O -1.141 0.473 -0.787
C -2.090 0.179 0.235
C -2.584 -1.234 0.031
C -1.513 -2.250 0.363
O -1.255 -2.166 1.758
C 0.027 -2.593 2.119
O 1.019 -1.646 1.839
C 0.184 2.176 -1.827
N 1.456 2.805 -1.447
C 1.908 2.224 -0.228
Cl 3.019 3.216 0.693
H 2.634 0.352 0.743
H 0.628 1.466 1.471
H -1.068 2.395 -0.067
H -1.622 0.260 1.220
H -2.913 0.898 0.175
H -2.905 -1.360 -1.005
H -3.448 -1.405 0.674
H -1.843 -3.262 0.112
H -0.613 -2.027 -0.213
H 0.256 -3.545 1.627
H 0.010 -2.722 3.197
H 1.242 -1.692 0.902
H 0.313 1.333 -2.506
H -0.468 2.905 -2.302
H 2.151 2.716 -2.175